Computed acidities of CNC1CSCCC1O (isolated molecules, 298.15 K, ±0.02 eV)

ion formed	atom	deprotonation enthalpy (eV)
CNC1CSCCC1[O-]	O	15.806
C[N-]C1CSCCC1O	N	16.199